## Bonds broken and formed (computed, gas phase, 298.15 K, bond dissociation enthalpies in kJ/mol, from a machine-learned potential, ±1.8 kJ/mol)

CPC + BrBr (bromine) -> CBr (bromomethane) + CPBr; broken C-P in CPC 305, Br-Br in BrBr (bromine) 192; formed C-Br in CBr (bromomethane) 294, P-Br in CPBr 286; ΔH 497 - 580 = -83 kJ/mol

CPC(C)C + Br (hydrogen bromide) -> CPBr + CCC (propane); broken P-C in CPC(C)C 289, Br-H in Br (hydrogen bromide) 365; formed P-Br in CPBr 286, C-H in CCC (propane) 412; ΔH 654 - 698 = -44 kJ/mol

CPCC#N + S (hydrogen sulfide) -> N#CCS + CP (methylphosphine); broken C-P in CPCC#N 278, S-H in S (hydrogen sulfide) 380; formed C-S in N#CCS 269, P-H in CP (methylphosphine) 339; ΔH 658 - 608 = 50 kJ/mol